Enthalpies of homolysis, computed (isolated molecules, 298.15 K, machine-learned potential, ±2 kJ/mol):

**NC(OCC(=O)OC1Cc2ccccc21)c1nn[nH]n1**

bond  radicals formed                                             enthalpy of homolysis (kJ/mol)
C-O   N[CH]c1nn[nH]n1 + [O]CC(=O)OC1Cc2ccccc21                    312.0
C-N   amino radical, [NH2] + O=C(CO[CH]c1nn[nH]n1)OC1Cc2ccccc21   339.6
C-O   NC([O])c1nn[nH]n1 + [CH2]C(=O)OC1Cc2ccccc21                 342.5
C-O   NC(OCC([O])=O)c1nn[nH]n1 + [CH]1Cc2ccccc21                  355.6
C-H   NC(O[CH]C(=O)OC1Cc2ccccc21)c1nn[nH]n1 + hydrogen atom, [H]  366.0
C-H   N[C](OCC(=O)OC1Cc2ccccc21)c1nn[nH]n1 + hydrogen atom, [H]   367.2
C-C   [CH2]OC(N)c1nn[nH]n1 + O=[C]OC1Cc2ccccc21                   373.1
C-H   NC(OCC(=O)O[C]1Cc2ccccc21)c1nn[nH]n1 + hydrogen atom, [H]   385.4
C-H   NC(OCC(=O)OC1[CH]c2ccccc21)c1nn[nH]n1 + hydrogen atom, [H]  390.0
C-O   NC(OC[C]=O)c1nn[nH]n1 + [O]C1Cc2ccccc21                     417.0
N-H   [NH]C(OCC(=O)OC1Cc2ccccc21)c1nn[nH]n1 + hydrogen atom, [H]  435.9
C-C   N[CH]OCC(=O)OC1Cc2ccccc21 + [c]1nn[nH]n1                    459.0
N-H   NC(OCC(=O)OC1Cc2ccccc21)C1=N[N]N=N1 + hydrogen atom, [H]    461.0
C-H   NC(OCC(=O)OC1Cc2c[c]ccc21)c1nn[nH]n1 + hydrogen atom, [H]   469.4
C-H   NC(OCC(=O)OC1Cc2cc[c]cc21)c1nn[nH]n1 + hydrogen atom, [H]   470.3
C-H   NC(OCC(=O)OC1Cc2[c]cccc21)c1nn[nH]n1 + hydrogen atom, [H]   471.8
C-H   NC(OCC(=O)OC1Cc2ccc[c]c21)c1nn[nH]n1 + hydrogen atom, [H]   475.7

**C#CCOC(=N)CC=C**

bond  radicals formed                          enthalpy of homolysis (kJ/mol)
C-O   C#C[CH2] + C=CCC(=N)[O]                  280.8
C-C   C#CCO[C]=N + allyl radical, [CH2]C=C     337.1
C-H   C#CCOC(=N)[CH]C=C + hydrogen atom, [H]   356.4
C-H   C#C[CH]OC(=N)CC=C + hydrogen atom, [H]   365.5
C-C   C#CCOC([CH2])=N + vinyl radical, [CH]=C  397.0
N-H   C#CCOC(=[N])CC=C + hydrogen atom, [H]    416.4
C-O   C#CC[O] + C=CC[C]=N                      417.4
C-H   C#CCOC(=N)C[C]=C + hydrogen atom, [H]    454.0
C-H   [CH]=CCC(=N)OCC#C + hydrogen atom, [H]   468.4
C-C   [C]#C + [CH2]OC(=N)CC=C                  507.8
C-H   [C]#CCOC(=N)CC=C + hydrogen atom, [H]    559.1

**C=CC(NC=CCC(C)=O)B(O)O**

bond  radicals formed                                  enthalpy of homolysis (kJ/mol)
C-N   C=C[CH]B(O)O + CC(=O)CC=C[NH]                    220.6
C-C   [CH2]C=CNC(C=C)B(O)O + acetyl radical, C[C]=O    288.6
C-H   C=CC(NC=C[CH]C(C)=O)B(O)O + hydrogen atom, [H]   301.9
C-H   C=C[C](NC=CCC(C)=O)B(O)O + hydrogen atom, [H]    304.6
C-B   C=C[CH]NC=CCC(C)=O + O[B]O                       329.7
C-C   vinyl radical, [CH]=C + CC(=O)CC=CN[CH]B(O)O     339.4
N-H   C=CC([N]C=CCC(C)=O)B(O)O + hydrogen atom, [H]    344.9
C-C   C=CC(NC=CC[C]=O)B(O)O + methyl radical, [CH3]    362.5
C-H   [CH2]C(=O)CC=CNC(C=C)B(O)O + hydrogen atom, [H]  399.5
C-C   [CH]=CNC(C=C)B(O)O + [CH2]C(C)=O                 410.1
C-N   C=CC([NH])B(O)O + [CH]=CCC(C)=O                  419.4
C-H   C=CC(N[C]=CCC(C)=O)B(O)O + hydrogen atom, [H]    448.8
C-H   C=[C]C(NC=CCC(C)=O)B(O)O + hydrogen atom, [H]    457.4
C-H   C=CC(NC=[C]CC(C)=O)B(O)O + hydrogen atom, [H]    465.3
C-H   [CH]=CC(NC=CCC(C)=O)B(O)O + hydrogen atom, [H]   467.8
O-H   C=CC(NC=CCC(C)=O)B([O])O + hydrogen atom, [H]    484.6
B-O   C=CC([B]O)NC=CCC(C)=O + hydroxyl radical, [OH]   630.7